Molecules heated until they break, 1.5 ps at each temperature, computed:

| SMILES | first breaks at (K) | bonds broken | pieces |
| --- | --- | --- | --- |
| C=CN=N[SiH]1O[SiH2]O[SiH](N=NC=C)O1 | 2500 | C–N and N–Si | C2H7N2O3Si3, C2H3 and N2 (nitrogen) |
| COO[SiH]1O[Si](OOC)(SOC)O[Si](OOC(F)(F)[N+](=O)[O-])(C(C)C)O1 | 2500 | C–H, O–O and S–Si | C5H11F2NO10Si3, CH3OS, CH2O and H |
| COC#COO[SiH2]OOC#COC | 1000 | 2 O–O and Si–H | C3H5O4Si and C3H3O2 |
| O=C(CC(=O)NNO)NNO | 2500 | N–O | C3H7N4O3 and HO |
| O=C(c1ccccc1)c1ccc2c(c1)C1(C(=O)c3ccccc3)c3ccc(C(=O)c4ccccc4)cc3C2(C(=O)c2ccccc2)c2cc(C(=O)c3ccccc3)ccc21 | 4000 | 3 C–C and C–H | C41H23O3, C7H6O, C6H5 and CO |
| O=C(P)OC(=O)C12CC(C3CCCCC3)(C1)C2 | 3200 | 5 C–C, C–O and C–P | C7H9, 2 C2H4 (ethylene), CO2, H2P and CO (carbon monoxide) |
| COC(N=NOO[SiH3])C(C)(C)C | 1800 | C–N and N–O | C6H13O, SiH3O2 and N2 (nitrogen) |
| [N-]=[N+]=NNNC12CC(OO[SiH]3O[SiH2]O[SiH]([SiH2]OO[SiH2]N=[N+]=[N-])O3)(C1)C2 | 1800 | C–C, N–H, N–N and O–O | Si5H8N3O6, C5H7N2O and HN3 |
| C1CC1C1CC(C2CC2)CC(C2CC2)C1 | 4000 | 8 C–C and 2 C–H | C5H8, C4H6, C3H5, CH3 and C2H2 |
| C1CCC(OOPC2CC23CC3POOC2CCCCC2)CC1 | 1800 | C–C, C–H and 2 O–O | 2 C6H11O and C5H8O2P2 |
| O=C(NC12CC3CC(CC(C3)C1)C2)C(=O)SC1CC(SC(=O)C(=O)NC23CC4CC(CC(C4)C2)C3)C1SC(=O)C(=O)NC12CC3CC(CC(C3)C1)C2 | 2500 | C–C, C–N and C–S | C28H37N2O4S3, C10H15, CHNO and CO (carbon monoxide) |
| SPOOC1COCCOC(OOPS)CO1 | 1000 | O–O | C6H12O6PS and PH2SO |


SMILES,first breaks at (K),bonds broken,pieces
O=S(=O)(OONO)OONO,1000,2 N–H and 2 O–O,H2SO4 and 2 HNO2
BOOc1csc(OOB)c1,1000,B–H and O–O,C4H5BO3S and BHO
P[SiH2]O[SiH2]B1NBN([SiH2]O[SiH2]P)BN1[SiH2]O[SiH2]P,none up to 4000,none,B3P3Si6H21N3O3
C1CC1[Si]1(C2CC2)O[SiH2]O[SiH2]O1,4000,"2 C–C, C–H, C–Si, 2 O–Si and Si–H","C6H9OSi, Si2H4O2 and H"
O=CSSN1BNB(N/C=C/c2ccccc2)NB1S,4000,"2 B–N, C–H and C–S","C8H11B2N3S3, BH2N and CO"
NC1C(SPOOC2CCCCC2)C(NNC23CC4CC(CC(C4)C2)C3)C1C(F)(F)F,1800,O–O,C15H24F3N3OPS and C6H11O
O=C[SiH2]OC12CC(B3NBNBN3C34CC(O[SiH2]C=O)(C3)C4)(C1)C2,3200,C–H and C–Si,C11H22B3N3O3Si2 and CO
OSC=CC1CC12CC2C=CSO,3200,"C–C, C–H and O–S","C9H10OS2, HO and H"
CC(C)(C)OO[Si]([SiH3])([SiH3])C12CC(NO)(C1)C2,4000,"2 C–C, C–H, C–O, N–O, O–O, Si–H and Si–Si","C5H12NO2Si2, C4H8, H2Si and HO"
CCN1BNBN(CC)B1,none up to 4000,none,C4H14B3N3
Nc1ccc2c(c1)C1(N)c3ccccc3C2(N)c2cc(N)ccc21,4000,2 C–C and N–H,"C14H13N4, C6H4 and H"
[N-]=[N+]=NC(F)(F)C12CC(C(F)(F)N=[N+]=[N-])(C1)C2,3200,C–C and N=N,C7H6F4N4 and N2 (nitrogen)


SMILES                                                      first breaks at (K)  bonds broken                      pieces
C1CC1C12CC3CC(C4CC4)(C1)CC(C1CC1)(C3)C2                     4000                 4 C–C and C–H                     C16H22, C3H5 and H
CC(C)(N=[N+]=[N-])C12CC(C34CC([SiH2]C5CCCCC5)(C3)C4)(C1)C2  4000                 6 C–C, 4 C–H, C–Si, N=N and Si–H  C6H11, C7H7Si, C3H7N, C3H4, N2 (nitrogen) and 2 H
NCC12C3C4C1C1(CN)C4(CN)C3(CN)C21CN                          4000                 6 C–C, 2 C–H and 3 C–N            C13H17N2 and 3 H2N
C=Cc1ccc(C=C[Si](C#CC(F)(F)F)(OC)[SiH2]C(F)(F)Cl)cc1        none up to 4000      none                              C15H14ClF5OSi2


| SMILES | first breaks at (K) | bonds broken | pieces |
| --- | --- | --- | --- |
| O=C(O[SiH3])OC(F)(F)C1CC(C(F)(F)OC(=O)O[SiH3])C1 | 4000 | C=O, 3 C–C, C–F, C–H, 2 C–O, 2 O–Si and Si–H | C4H5, SiH3F, SiH2O, CF2O, CFO and 4 other small pieces |
| S[SiH2]C12C3([SiH2]S)C4([SiH2]S)C1([SiH2]S)C1([SiH2]S)C2([SiH2]S)C3([SiH2]S)C41[SiH2]S | 2500 | 6 C–C | C4H12S4Si4 and 2 C2H6S2Si2 |
| CC(C)(/N=N/C(F)(F)F)C12C3C4C1C1(C(C)(C)/N=N/C(F)(F)F)C4(C(C)(C)/N=N/C(F)(F)F)C3(C(C)(C)/N=N/C(F)(F)F)C21C(C)(C)/N=N/C(F)(F)F | 3200 | 6 C–C and 8 C–N | C15H18F3N2, C7H9, 4 CF3, 2 CH3 and 4 N2 (nitrogen) |
| O=C(S)C12CC3CC(C1)CC(C(=O)S)(C3)C2 | 4000 | 3 C–C and C–S | C11H15OS, CO and HS |
| NC12CC3(SSc4ccccc4)CC(C(F)(F)F)(C1)CC(C14CC(C1)C4)(C2)C3 | 4000 | 6 C–C, 2 C–H and 2 C–S | C10H13, C6H8F3N, C6H4 and HS2 |
| CC(C)(Cl)C#COOC1CC(C=CB/C=C/C(C)(C)C)CC(SSC[N+](=O)[O-])C1 | 1000 | O–O | C15H25BNO3S2 and C5H6ClO |
| CC(C)(C)CN(Cl)NNNNP | 1000 | Cl–N and N–H | C5H16N5P and HCl (hydrogen chloride) |
| CC(C)(NO)C(F)(F)C(=O)c1ccc2ccc3c(C(=O)C(F)(F)C(C)(C)NO)ccc4ccc1c2c43 | 3200 | C–C and O–H | C23H17F4NO3 and C3H7NO |
| CC(C)(C)C(C)(C)NNc1sc(NNC(C)(C)C(C)(C)C)c(NNC(C)(C)C(C)(C)C)c1NNC(C)(C)C(C)(C)C | 2500 | C–C, 2 C–N, 2 N–H and 2 N–N | C7H16N, 2 C7H15, C4H6N6S, C4H9 and C3H7N |
| BC12CC(/C=C/Cc3c([SiH2]S)c([SiH2]P)c(C(=O)OOOF)c(SSC(=O)NBr)c3[SiH2]C(=O)NPF)(C1)C2 | 1000 | C–C and O–O | C16H24BBrFN2O2P2S3Si3, CO2 and O2F |
| [SiH3]BSN=NN1BNB(C#CSSBr)NB1 | 1800 | B–Si, N–N and N–S | C2H4B3BrN3S2, H3Si, BHS and N2 (nitrogen) |
| C[SiH2]C(=O)c1ccccc1NNC12CC(c3ccccc3)(C1)C2 | 3200 | 2 C–C, C–Si and N–N | C17H17N2, CH5Si and CO |
| C[SiH](C)C | 4000 | C–H and C–Si | C2H6Si, CH3 and H |
| N#CP[SiH2]C(=O)C1C(NO)C(N=NCc2ccccc2)C1C(=O)O | 3200 | 2 C–C and 2 C–N | C6H9N2O2PSi, C7H7, CHO2 and N2 (nitrogen) |
| O=[N+]([O-])NOOONOOON[N+](=O)[O-] | 1000 | 2 N–N, N–O and 2 O–O | HNO2, 2 NO2, 2 HNO and O2 |
| C=C/C=C/BB[Si](C=CP[SiH2]S)([SiH2]PPN)[Si](C#CC(=O)O)([SiH2]C(=O)O)SCBr | 2500 | B–B, B–H, C=O and C–Si | C7H20BBrNO3P3S2Si5 and C4H5BO |
| O=[N+]([O-])/N=N/NN[SiH]1O[Si](NN/N=N/[N+](=O)[O-])(NN/N=N/[N+](=O)[O-])O[Si](NN/N=N/[N+](=O)[O-])(NN/N=N/[N+](=O)[O-])O1 | 1800 | 10 N–N | Si3H11N10O3, 5 NO2 and 5 N2 |
| [N-]=[N+]=NC1C(N=[N+]=[N-])C(N=[N+]=[N-])C1N=[N+]=[N-] | 2500 | 2 C–N and 2 N=N | C4H4N6 and 3 N2 |
| O=S(=O)(Br)C12CC(Cl)(C1)C2 | 3200 | Br–S, C–C and C–S | C5H6Cl, SO2 and Br |
| Brc1ccc(NC2CC23CC3Nc2ccc(Br)cc2)cc1 | 4000 | 2 C–C, 3 C–H, C–N and N–H | C11H7BrN, C6H6BrN, H2 and H |